Calculated bond lengths and angles of CCOc1ccncc1OCC (isolated molecules, atoms numbered as in the SMILES, hydrogens last)

bond,length (Å)
C1-C2,1.507
C2-O3,1.424
O3-C4,1.346
C4:C5,1.385
C5:C6,1.396
C6:N7,1.324
N7:C8,1.344
C8:C9,1.386
C9-O10,1.354
O10-C11,1.422
C11-C12,1.507
C9:C4,1.409
C1-H13,1.089
C1-H14,1.088
C1-H15,1.088
C2-H16,1.093
C2-H17,1.093
C5-H18,1.079
C6-H19,1.082
C8-H20,1.080
C11-H21,1.093
C11-H22,1.093
C12-H23,1.089
C12-H24,1.088
C12-H25,1.088

angle,value (degrees)
C1-C2-O3,107.1
C2-O3-C4,117.1
O3-C4-C5,125.8
O3-C4-C9,116.2
C5-C4-C9,118.0
C4-C5-C6,118.8
C5-C6-N7,124.0
C6-N7-C8,117.0
N7-C8-C9,123.9
C8-C9-O10,125.5
C8-C9-C4,118.3
O10-C9-C4,116.2
C9-O10-C11,116.8
O10-C11-C12,107.2